# Enthalpies of isomers of C7H15NO2S2, computed (isolated molecules, 298.15 K, ±0.5 kcal/mol)

isomer                           ΔH relative to the lowest isomer listed (kcal/mol)
CSN1CCC(S(C)(=O)=O)CC1           10.5
CS[C@@H]1CCC[C@H](S(C)(=O)=O)N1  0.0